Conformers of N[C@H]1C=C[C@H]([N+](=O)[O-])C=C1, computed (gas phase, atoms numbered as in the SMILES, hydrogens last, ±0.4 kJ/mol)

| conformer | shape | energy above the lowest (kJ/mol) |
| --- | --- | --- |
| 1 | H11-N1-C2-C3 63°; C4-C5-N6-O7 119° | 0.0 |
| 2 | H11-N1-C2-C3 176°; C4-C5-N6-O7 119° | 8.0 |